Enthalpies of homolysis (calculated, gas phase, 298.15 K, some bonds left out, ±0.02 eV):

**CCCc1cccc(CO)c1**

bond: radicals formed | enthalpy of homolysis (eV)
C-H: CCCc1cc[c]c(CO)c1 + hydrogen atom, [H] | 4.897
C-H: CCCc1[c]ccc(CO)c1 + hydrogen atom, [H] | 4.883
C-H: CCCc1[c]c(CO)ccc1 + hydrogen atom, [H] | 4.880
C-H: CCCc1c[c]cc(CO)c1 + hydrogen atom, [H] | 4.875
O-H: CCCc1cccc(C[O])c1 + hydrogen atom, [H] | 4.554
C-C: [CH2]CC + OCc1c[c]ccc1 | 4.452
C-H: [CH2]CCc1cccc(CO)c1 + hydrogen atom, [H] | 4.402
C-H: C[CH]Cc1cccc(CO)c1 + hydrogen atom, [H] | 4.292
C-C: CCCc1c[c]ccc1 + [CH2]O | 4.289
C-C: methyl radical, [CH3] + [CH2]Cc1cccc(CO)c1 | 3.901
C-H: CC[CH]c1cccc(CO)c1 + hydrogen atom, [H] | 3.810
C-H: CCCc1cccc([CH]O)c1 + hydrogen atom, [H] | 3.612
C-O: [CH2]c1cccc(CCC)c1 + hydroxyl radical, [OH] | 3.525
C-C: ethyl radical, [CH2]C + [CH2]c1cccc(CO)c1 | 3.335

**C=CC(OC(C)=O)B(O)O**

O-H: C=CC(OC(C)=O)B([O])O + hydrogen atom, [H] | 5.043
C-H: [CH]=CC(OC(C)=O)B(O)O + hydrogen atom, [H] | 4.826
C-H: C=[C]C(OC(C)=O)B(O)O + hydrogen atom, [H] | 4.725
C-H: [CH2]C(=O)OC(C=C)B(O)O + hydrogen atom, [H] | 4.279
C-O: C=CC([O])B(O)O + acetyl radical, C[C]=O | 4.138
C-C: C=CC(O[C]=O)B(O)O + methyl radical, [CH3] | 4.064
C-C: vinyl radical, [CH]=C + CC(=O)O[CH]B(O)O | 3.966
C-B: C=C[CH]OC(C)=O + O[B]O | 3.730
C-H: C=C[C](OC(C)=O)B(O)O + hydrogen atom, [H] | 3.439
C-O: C=C[CH]B(O)O + CC([O])=O | 3.025

**CSCC(=O)N(C)CO**

O-H: CSCC(=O)N(C)C[O] + hydrogen atom, [H] | 4.683
C-H: [CH2]SCC(=O)N(C)CO + hydrogen atom, [H] | 4.153
C-H: CSCC(=O)N(C)[CH]O + hydrogen atom, [H] | 4.110
C-H: [CH2]N(CO)C(=O)CSC + hydrogen atom, [H] | 4.096
C-N: CSC[C]=O + C[N]CO | 4.070
C-O: [CH2]N(C)C(=O)CSC + hydroxyl radical, [OH] | 4.043
C-N: C[N]C(=O)CSC + [CH2]O | 4.018
C-N: CSCC(=O)[N]CO + methyl radical, [CH3] | 3.919
C-H: CS[CH]C(=O)N(C)CO + hydrogen atom, [H] | 3.826
C-C: [CH2]SC + CN([C]=O)CO | 3.492
C-S: methyl radical, [CH3] + CN(CO)C(=O)C[S] | 3.306
C-S: C[S] + [CH2]C(=O)N(C)CO | 3.075

**NCN1CC1B(O)O**

B-O: NCN1CC1[B]O + hydroxyl radical, [OH] | 6.533
O-H: NCN1CC1B([O])O + hydrogen atom, [H] | 5.017
C-B: NCN1[CH]C1 + O[B]O | 4.853
C-H: NCN1[CH]C1B(O)O + hydrogen atom, [H] | 4.538
N-H: [NH]CN1CC1B(O)O + hydrogen atom, [H] | 4.428
C-H: NCN1C[C]1B(O)O + hydrogen atom, [H] | 4.259
C-H: N[CH]N1CC1B(O)O + hydrogen atom, [H] | 4.043
C-N: amino radical, [NH2] + [CH2]N1CC1B(O)O | 3.723
C-N: [CH2]N + OB(O)C1C[N]1 | 3.339

**CC#CCCCc1ccc(C#N)cc1**

C-C: CC#CCCCc1cc[c]cc1 + [C]#N | 5.835
C-C: [C]#CC + [CH2]CCc1ccc(C#N)cc1 | 5.440
C-C: methyl radical, [CH3] + [C]#CCCCc1ccc(C#N)cc1 | 5.432
C-H: CC#CCCCc1c[c]c(C#N)cc1 + hydrogen atom, [H] | 4.954
C-H: CC#CCCCc1[c]cc(C#N)cc1 + hydrogen atom, [H] | 4.903
C-C: [CH2]CCC#CC + N#Cc1cc[c]cc1 | 4.549
C-H: CC#CC[CH]Cc1ccc(C#N)cc1 + hydrogen atom, [H] | 4.351
C-H: [CH2]C#CCCCc1ccc(C#N)cc1 + hydrogen atom, [H] | 3.939
C-H: CC#C[CH]CCc1ccc(C#N)cc1 + hydrogen atom, [H] | 3.856
C-H: CC#CCC[CH]c1ccc(C#N)cc1 + hydrogen atom, [H] | 3.811
C-C: [CH2]C#CC + [CH2]Cc1ccc(C#N)cc1 | 3.454
C-C: [CH2]CC#CC + [CH2]c1ccc(C#N)cc1 | 3.421

**C=CCCCCN[N+](=O)[O-]**

C-H: [CH]=CCCCCN[N+](=O)[O-] + hydrogen atom, [H] | 4.842
C-H: C=[C]CCCCN[N+](=O)[O-] + hydrogen atom, [H] | 4.674
C-C: vinyl radical, [CH]=C + [CH2]CCCN[N+](=O)[O-] | 4.359
C-H: C=CCC[CH]CN[N+](=O)[O-] + hydrogen atom, [H] | 4.328
N-H: C=CCCCC[N][N+](=O)[O-] + hydrogen atom, [H] | 4.326
C-H: C=CC[CH]CCN[N+](=O)[O-] + hydrogen atom, [H] | 4.283
C-H: C=CCCC[CH]N[N+](=O)[O-] + hydrogen atom, [H] | 4.081
C-N: [CH2]CCCC=C + [NH][N+](=O)[O-] | 3.964
C-C: [CH2]CC=C + [CH2]CN[N+](=O)[O-] | 3.920
C-H: C=C[CH]CCCN[N+](=O)[O-] + hydrogen atom, [H] | 3.690
C-C: [CH2]CCC=C + [CH2]N[N+](=O)[O-] | 3.653
C-C: allyl radical, [CH2]C=C + [CH2]CCN[N+](=O)[O-] | 3.221
N-N: C=CCCCC[NH] + O=[N+][O-] | 2.200

**COC(=O)c1nc(C#N)cc(S(C)(=O)=O)n1**

C-C: COC(=O)c1n[c]cc(S(C)(=O)=O)n1 + [C]#N | 5.295
C-H: COC(=O)c1nc(C#N)[c]c(S(C)(=O)=O)n1 + hydrogen atom, [H] | 5.143
C-H: [CH2]S(=O)(=O)c1cc(C#N)nc(C(=O)OC)n1 + hydrogen atom, [H] | 4.550
C-O: methoxy radical, C[O] + CS(=O)(=O)c1cc(C#N)nc([C]=O)n1 | 4.356
C-H: [CH2]OC(=O)c1nc(C#N)cc(S(C)(=O)=O)n1 + hydrogen atom, [H] | 4.322
C-C: CO[C]=O + CS(=O)(=O)c1cc(C#N)n[c]n1 | 4.303
C-O: methyl radical, [CH3] + CS(=O)(=O)c1cc(C#N)nc(C([O])=O)n1 | 3.870
C-S: COC(=O)c1nc(C#N)cc([S](=O)=O)n1 + methyl radical, [CH3] | 3.261
C-S: COC(=O)c1n[c]cc(C#N)n1 + C[S](=O)=O | 3.197